# Computed acidities (gas phase, 298.15 K, machine-learned potential, ±0.6 kcal/mol)

## CC(=O)CNC(=O)C(N)N(C)C

ion formed: atom, deprotonation enthalpy (kcal/mol)
- CC(=O)C[N-]C(=O)C(N)N(C)C: N, 349.0
- CC(=O)[CH-]NC(=O)C(N)N(C)C: C, 352.6
- [CH2-]C(=O)CNC(=O)C(N)N(C)C: C, 356.5
- CC(=O)CNC(=O)[C-](N)N(C)C: C, 369.0
- CC(=O)CNC(=O)C([NH-])N(C)C: N, 371.7

## CC(=O)Nc1nc(N(C)c2cnsc2)cc2ncnnc12

- CC(=O)[N-]c1nc(N(C)c2cnsc2)cc2ncnnc12: N, 333.7
- [CH2-]C(=O)Nc1nc(N(C)c2cnsc2)cc2ncnnc12: C, 350.4

## COC(=O)c1cnc(C(C)=O)nc1

- [CH2-]C(=O)c1ncc(C(=O)OC)cn1: C, 357.8

## CC(=O)CC(=O)Nc1cccc(OC(C)=O)c1

- CC(=O)[CH-]C(=O)Nc1cccc(OC(C)=O)c1: C, 329.7
- CC(=O)CC(=O)[N-]c1cccc(OC(C)=O)c1: N, 340.4
- [CH2-]C(=O)CC(=O)Nc1cccc(OC(C)=O)c1: C, 344.3
- [CH2-]C(=O)Oc1cccc(NC(=O)CC(C)=O)c1: C, 358.8

## C1CSC2CNCC2C1

- C1CSC2C[N-]CC2C1: N, 385.9